Calculated positions (Å) and forces (kcal/mol/Å, ±0.2), a distorted molecule. Atoms in the order of the SMILES, hydrogens last

C=C[C@H](F)N/C=C/Cl

Energy above the relaxed shape: 5.6 kcal/mol

Positions:
C1 -2.480 -0.577 1.192
C2 -1.686 0.322 0.695
C3 -0.521 0.004 -0.112
F4 -0.457 -1.383 -0.384
N5 0.704 0.494 0.432
C6 1.912 0.426 -0.219
C7 2.105 -0.036 -1.445
Cl8 3.617 0.087 -2.283
H9 -2.344 -1.633 0.992
H10 -3.313 -0.325 1.815
H11 -1.815 1.355 0.845
H12 -0.556 0.434 -1.152
H13 0.765 0.384 1.459
H14 2.750 0.920 0.329
H15 1.306 -0.527 -2.052

Forces:
C1 -26.1 -38.0 14.9
C2 17.1 11.4 -5.2
C3 45.9 -2.3 -61.8
F4 -0.7 3.7 9.4
N5 -29.7 -8.0 48.2
C6 31.8 20.4 9.4
C7 -19.9 -19.9 -33.1
Cl8 -3.2 1.5 5.9
H9 3.0 3.3 0.3
H10 -6.7 5.5 3.1
H11 -6.5 25.9 7.6
H12 -7.5 -3.5 21.0
H13 -0.3 3.0 -24.4
H14 -18.1 -14.0 -11.8
H15 20.9 11.1 16.5